Conformers (computed, isolated molecules, atoms numbered as in the SMILES, hydrogens last, machine-learned potential, ±0.004 eV)

CS(=O)(=O)c1nnc(C(=O)COC[C@@H]2CO2)[nH]1

conformer: shape | relative energy (eV)
- 1: C1-S2-C5-N6 -43°; N7-C8-C9-O10 -178°; C8-C9-C11-O12 176°; C9-C11-O12-C13 -65°; C11-O12-C13-C14 -54° | 0.000
- 2: C1-S2-C5-N6 41°; N7-C8-C9-O10 178°; C8-C9-C11-O12 172°; C9-C11-O12-C13 77°; C11-O12-C13-C14 89° | 0.028
- 3: C1-S2-C5-N6 46°; N7-C8-C9-O10 180°; C8-C9-C11-O12 -177°; C9-C11-O12-C13 -77°; C11-O12-C13-C14 180° | 0.056
- 4: C1-S2-C5-N6 21°; N7-C8-C9-O10 18°; C8-C9-C11-O12 -33°; C9-C11-O12-C13 -77°; C11-O12-C13-C14 167°; hydrogen bond N17-H···O12 2.24 Å; hydrogen bond N17-H···O16 1.88 Å | 0.059
- 5: C1-S2-C5-N6 -46°; N7-C8-C9-O10 179°; C8-C9-C11-O12 179°; C9-C11-O12-C13 -172°; C11-O12-C13-C14 -69° | 0.072

CC(=O)N[C@H]1C=C[C@@H](Br)C=C1

- 1: C1-C2-N4-C5 172°; C2-N4-C5-C6 148° | 0.000
- 2: C1-C2-N4-C5 13°; C2-N4-C5-C6 91° | 0.158
- 3: C1-C2-N4-C5 0°; C2-N4-C5-C6 -65° | 0.187
- 4: C1-C2-N4-C5 -176°; C2-N4-C5-C6 -64° | 0.205

CC(=O)Oc1ccncc1O

- 1: C1-C2-O4-C5 -173°; C2-O4-C5-C6 134°; C9-C10-O11-H18 -141°; hydrogen bond O11-H···O3 1.81 Å | 0.000
- 2: C1-C2-O4-C5 -178°; C2-O4-C5-C6 51°; C9-C10-O11-H18 177° | 0.064
- 3: C1-C2-O4-C5 174°; C2-O4-C5-C6 113°; C9-C10-O11-H18 -4° | 0.105
- 4: C1-C2-O4-C5 3°; C2-O4-C5-C6 84°; C9-C10-O11-H18 170° | 0.213
- 5: C1-C2-O4-C5 10°; C2-O4-C5-C6 -113°; C9-C10-O11-H18 -5° | 0.285

CC(=O)O[C@@H]1C=CC2=CC=C[C@H]21

- 1: C1-C2-O4-C5 180°; C2-O4-C5-C6 -170° | 0.000
- 2: C1-C2-O4-C5 180°; C2-O4-C5-C6 -77° | 0.016
- 3: C1-C2-O4-C5 -179°; C2-O4-C5-C6 55° | 0.117
- 4: C1-C2-O4-C5 7°; C2-O4-C5-C6 -156° | 0.317
- 5: C1-C2-O4-C5 -6°; C2-O4-C5-C6 -86° | 0.334

CC(=O)N[C@@H]1N[C@@H]1C=O

- 1: C1-C2-N4-C5 179°; C2-N4-C5-N6 -149°; N6-C7-C8-O9 -30°; hydrogen bond N4-H···O9 2.18 Å | 0.000
- 2: C1-C2-N4-C5 -174°; C2-N4-C5-N6 -167°; N6-C7-C8-O9 -26°; hydrogen bond N4-H···O9 2.26 Å | 0.001
- 3: C1-C2-N4-C5 172°; C2-N4-C5-N6 -172°; N6-C7-C8-O9 154° | 0.034
- 4: C1-C2-N4-C5 -3°; C2-N4-C5-N6 151°; N6-C7-C8-O9 164° | 0.106
- 5: C1-C2-N4-C5 10°; C2-N4-C5-N6 -73°; N6-C7-C8-O9 163° | 0.131

c1n[nH]c2c1CCNCC2

- 1: differs in other angles | 0.000
- 2: differs in other angles | 0.036
- 3: differs in other angles | 0.144